Calculated effects of one substituent (gas phase, 298.15 K, from a machine-learned potential, ±2 kJ/mol)

**Bond dissociation enthalpy**

substituent: molecule; product; bond dissociation enthalpy (kJ/mol)
hydroxymethyl: OCC(CCCl)Cc1ccccc1; OC[CH]Cc1ccccc1 + [CH2]CCl; 374
cyclopropyl: ClCCC(Cc1ccccc1)C1CC1; [CH2]CCl + [CH](Cc1ccccc1)C1CC1; 366
acetamido: CC(=O)NC(CCCl)Cc1ccccc1; CC(=O)N[CH]Cc1ccccc1 + [CH2]CCl; 353
carbamoyl: NC(=O)C(CCCl)Cc1ccccc1; NC(=O)[CH]Cc1ccccc1 + [CH2]CCl; 357
methoxy: COC(CCCl)Cc1ccccc1; CO[CH]Cc1ccccc1 + [CH2]CCl; 363
acetoxy: CC(=O)OC(CCCl)Cc1ccccc1; CC(=O)O[CH]Cc1ccccc1 + [CH2]CCl; 378

**Deprotonation enthalpy**

substituent: molecule; product; deprotonation enthalpy (kJ/mol)
phenyl: COC(=O)CNCc1ccccc1; COC(=O)C[N-]Cc1ccccc1; 1589
acetyl: COC(=O)CNCC(C)=O; COC(=O)C[N-]CC(C)=O; 1575
tert-butyl: COC(=O)CNCC(C)(C)C; COC(=O)C[N-]CC(C)(C)C; 1594
isopropyl: COC(=O)CNCC(C)C; COC(=O)C[N-]CC(C)C; 1601
dimethylamino: COC(=O)CNCN(C)C; COC(=O)C[N-]CN(C)C; 1592
cyano: COC(=O)CNCC#N; COC(=O)C[N-]CC#N; 1543
formyl: COC(=O)CNCC=O; COC(=O)C[N-]CC=O; 1565
amino: COC(=O)CNCN; COC(=O)C[N-]CN; 1594
methylsulfonyl: COC(=O)CNCS(C)(=O)=O; COC(=O)C[N-]CS(C)(=O)=O; 1517
trifluoromethyl: COC(=O)CNCC(F)(F)F; COC(=O)C[N-]CC(F)(F)F; 1557
methoxy: COCNCC(=O)OC; COC[N-]CC(=O)OC; 1578
ethynyl: C#CCNCC(=O)OC; C#CC[N-]CC(=O)OC; 1586

**Proton affinity**

substituent: molecule; product; proton affinity (kJ/mol)
H: CCCOC(=O)OC; CCCOC(=[OH+])OC; 842
hydroxy: CCCOC(=O)OCO; CCCOC(=[OH+])OCO; 834
phenoxy: CCCOC(=O)OCOc1ccccc1; CCCOC(=[OH+])OCOc1ccccc1; 857
propynyl: CC#CCOC(=O)OCCC; CC#CCOC(=[OH+])OCCC; 859
bromo: CCCOC(=O)OCBr; CCCOC(=[OH+])OCBr; 822
acetyl: CCCOC(=O)OCC(C)=O; CCCOC(=[OH+])OCC(C)=O; 862
ethyl: CCCOC(=O)OCCC; CCCOC(=[OH+])OCCC; 856